**Electron affinities of radicals, calculated (isolated molecules, 298.15 K, machine-learned potential, ±0.4 kcal/mol)**

radical,anion,electron affinity (kcal/mol)
[CH2]C(=O)NC[SiH2]S,[CH2-]C(=O)NC[SiH2]S,42.2
CC(=O)[CH][SiH2]F,CC(=O)[CH-][SiH2]F,59.8
CC(=O)NC[SiH2][S],CC(=O)NC[SiH2][S-],80.4